## Enthalpies of isomers (calculated, gas phase, 298.15 K)

### C10H20N2S (±0.01 eV)

isomer: ΔH relative to the lowest isomer listed (eV)
CN(C)[C@]12CCSC[C@@H]1[C@H](N)CC2: 0.299
CN(C)[C@]12CCSC[C@@H]1[C@@H](N)CC2: 0.186
CN(C)[C@]12CCSC[C@H]1[C@@H](N)CC2: 0.091
CN(C)[C@]12CCSC[C@H]1[C@H](N)CC2: 0.000

### C7H5N3O2 (±0.02 eV)

C#CCc1ccnc([N+](=O)[O-])n1: 4.493
[N-]=[N+]=Cc1ccc([N+](=O)[O-])cc1: 3.861
O=[N+]([O-])c1ccc2c[nH]nc2c1: 2.875
O=COc1[nH]nc2ccncc12: 0.682
CC(=O)Oc1nccc(C#N)n1: 0.000

### C13H14F2O (±0.011 eV)

COc1ccc(/C(=C/C(F)F)C2CC2)cc1: 0.060
COc1ccc(/C(=C\C(F)F)C2CC2)cc1: 0.000

### C5H6ClF (±0.007 eV)

F/C(=C/Cl)C1CC1: 0.073
F/C(=C\Cl)C1CC1: 0.000

### C5H9NS (±0.014 eV)

CSCC#CCN: 1.003
C1N[C@H]2CSC[C@@H]12: 0.000

### C5H4N2O4 (±0.02 eV)

CC(=O)c1cc([N+](=O)[O-])on1: 3.145
CC(=O)c1cc([N+](=O)[O-])no1: 3.131
CC(=O)c1coc([N+](=O)[O-])n1: 2.164
N#C/C=C/C(=O)OC[N+](=O)[O-]: 1.991
N#C[C@H]1C[C@H]([N+](=O)[O-])C(=O)O1: 1.666
COC(=O)c1nnc(C=O)o1: 0.000

### C7H6F3NO (±0.02 eV)

FC(F)(F)c1cc(C2CC2)no1: 2.496
CC#CCC(=O)/N=C/C(F)(F)F: 2.332
CC#C/C=N/C(=O)CC(F)(F)F: 2.059
FC(F)(F)/C=N/Cc1ccco1: 1.546
CC(=O)c1ccc(C(F)(F)F)[nH]1: 0.000

### C7H16SSi (±0.008 eV)

C[Si](C)(C)[C@H]1CC[C@H]1S: 0.046
C[Si](C)(C)[C@H]1CC[C@@H]1S: 0.000